Deprotonation enthalpies, calculated (gas phase, 298.15 K, machine-learned potential, ±0.5 kcal/mol)

**C[Si](C)(C)c1nc(N)no1**

ion formed: atom | deprotonation enthalpy (kcal/mol)
C[Si](C)(C)c1nc([NH-])no1: N | 361.3

**O=C1NC(=O)C([SiH3])N1**

O=C1[N-]C(=O)C([SiH3])N1: N | 338.5
O=C1[N-]C([SiH3])C(=O)N1: N | 342.0
O=c1[nH]c(=O)[c-]([SiH3])[nH]1: C | 344.9

**CNC(=O)C(N)C1CC1**

C[N-]C(=O)C(N)C1CC1: N | 357.5
CNC(=O)C([NH-])C1CC1: N | 376.3
CNC(=O)[C-](N)C1CC1: C | 377.4